# Calculated reaction thermochemistry (gas phase, 298.15 K, machine-learned potential, ±4 kJ/mol)

| reaction | type | ΔH (kJ/mol) |
| --- | --- | --- |
| C#CCc1ccn[nH]1 + chlorine (ClCl) = C#CCc1[nH]ncc1Cl + hydrogen chloride (Cl) | chlorination of the aromatic ring | -112.4 |
| C#Cc1cc(-c2ccc(F)cc2)n[nH]1 + nitric acid (O[N+](=O)[O-]) = C#Cc1cc(-c2ccc(F)cc2[N+](=O)[O-])n[nH]1 + water (O) | nitration of the aromatic ring with nitric acid | -98.4 |
| C#Cc1cc(-c2ccc(OC)cc2)[nH]n1 + chlorine (ClCl) = C#Cc1cc(-c2ccc(OC)c(Cl)c2)[nH]n1 + hydrogen chloride (Cl) | chlorination of the aromatic ring | -114.0 |
| C#Cc1cc(-c2ccccc2)n[nH]1 + chlorine (ClCl) = C#Cc1cc(-c2cccc(Cl)c2)n[nH]1 + hydrogen chloride (Cl) | chlorination of the aromatic ring | -123.6 |